## Tautomeric equilibria (calculated, gas phase, 298.15 K, from a machine-learned potential, ±3 kJ/mol)

tautomer A: tautomer B; ΔH (A to B) (kJ/mol); ΔG (A to B) (kJ/mol)
CC(C)(C)N(O)C(Cc1nn[nH]n1)c1sncc1CO: CC(C)(C)N(O)C(Cc1nnn[nH]1)c1sncc1CO; 0.5; 1.3
CC(C)(C)N1OCC(C#N)C1=C(N)O: CC(C)(C)N1OCC(C#N)C1C(N)=O; -93.3; -94.8
CC(C)(C)N1OCC(C#N)C1C(=N)O: CC(C)(C)N1OCC(C#N)C1C(N)=O; -58.0; -59.9
CC(C)(C)NC(OC(O)=C1OCCS1)n1nnnc1Cl: CC(C)(C)NC(OC(=O)C1OCCS1)n1nnnc1Cl; -94.7; -95.4